Calculated vibrations (isolated molecules, harmonic)

**CS[C@@H]1C[N@@]1[Si](C)(C)C, C6H15NSSi**

Harmonic vibrations (cm^-1): 29, 68, 81, 110, 137, 156, 166, 168, 182, 190, 206, 218, 297, 302, 339, 397, 602, 673, 680, 694, 696, 708, 745, 761, 776, 863, 866, 871, 878, 966, 975, 983, 1041, 1095, 1130, 1161, 1274, 1288, 1290, 1295, 1340, 1360, 1456, 1458, 1460, 1467, 1470, 1475, 1477, 1492, 1511, 3025, 3028, 3030, 3041, 3098, 3104, 3106, 3109, 3110, 3112, 3117, 3121, 3130, 3147, 3196
Zero-point energy: 125.5 kcal/mol
Entropy at 298.15 K (vibrations below 60 cm^-1 counted as 60): 483.4 J/(mol K)
Rotational constants (GHz): 1.893, 0.697, 0.619

**C[C@@H](Nc1nnns1)[C@@]12CCCCSC[C@H]1CCCC2, C14H24N4S2**

Harmonic vibrations (cm^-1): 29, 39, 43, 85, 103, 113, 150, 170, 190, 206, 229, 242, 256, 262, 271, 304, 317, 329, 358, 367, 371, 409, 432, 457, 470, 498, 511, 517, 548, 562, 592, 612, 662, 668, 678, 705, 746, 769, 787, 803, 822, 859, 869, 883, 889, 920, 927, 949, 956, 977, 996, 1013, 1038, 1046, 1063, 1084, 1097, 1109, 1112, 1117, 1134, 1140, 1158, 1163, 1189, 1194, 1223, 1234, 1249, 1263, 1283, 1292, 1299, 1313, 1315, 1326, 1338, 1347, 1357, 1371, 1378, 1381, 1383, 1389, 1396, 1400, 1403, 1411, 1419, 1455, 1469, 1476, 1482, 1484, 1495, 1501, 1502, 1507, 1509, 1511, 1516, 1567, 3013, 3015, 3018, 3029, 3030, 3035, 3035, 3036, 3041, 3044, 3045, 3046, 3064, 3072, 3074, 3076, 3078, 3091, 3093, 3097, 3100, 3116, 3142, 3601
Zero-point energy: 238.4 kcal/mol
Entropy at 298.15 K (vibrations below 60 cm^-1 counted as 60): 581.1 J/(mol K)
Rotational constants (GHz): 0.424, 0.223, 0.185

**C[C@@H](Nc1nnns1)[C@]12CCCCSC[C@H]1CCCC2, C14H24N4S2**

Harmonic vibrations (cm^-1): 12, 27, 43, 86, 115, 129, 150, 157, 182, 215, 228, 235, 250, 254, 276, 278, 311, 359, 362, 371, 393, 414, 417, 437, 475, 480, 506, 518, 548, 554, 594, 619, 660, 679, 681, 700, 750, 770, 796, 804, 834, 842, 866, 888, 900, 922, 926, 940, 948, 965, 998, 1015, 1037, 1047, 1049, 1070, 1086, 1101, 1104, 1114, 1125, 1151, 1158, 1175, 1180, 1189, 1200, 1224, 1232, 1258, 1271, 1282, 1295, 1303, 1308, 1327, 1332, 1345, 1346, 1365, 1368, 1376, 1381, 1384, 1395, 1398, 1402, 1414, 1416, 1458, 1469, 1486, 1491, 1492, 1497, 1505, 1508, 1510, 1513, 1519, 1522, 1575, 3018, 3019, 3022, 3027, 3033, 3034, 3042, 3046, 3054, 3059, 3069, 3072, 3074, 3074, 3077, 3084, 3086, 3095, 3098, 3108, 3113, 3133, 3143, 3645
Zero-point energy: 238.5 kcal/mol
Entropy at 298.15 K (vibrations below 60 cm^-1 counted as 60): 581.2 J/(mol K)
Rotational constants (GHz): 0.400, 0.205, 0.178

**CO/C(CC(C)=O)=N/Cc1ccc(N)cc1, C12H16N2O2**

Harmonic vibrations (cm^-1): 16, 40, 49, 66, 73, 105, 122, 140, 189, 206, 221, 272, 282, 294, 328, 366, 393, 404, 417, 445, 500, 503, 518, 560, 622, 641, 651, 706, 734, 792, 801, 832, 835, 855, 862, 875, 955, 977, 1007, 1010, 1029, 1035, 1081, 1094, 1103, 1144, 1180, 1186, 1199, 1225, 1235, 1245, 1258, 1285, 1303, 1331, 1344, 1356, 1379, 1398, 1462, 1470, 1473, 1478, 1484, 1489, 1509, 1516, 1559, 1634, 1657, 1674, 1729, 1772, 3023, 3039, 3055, 3069, 3071, 3112, 3134, 3138, 3165, 3168, 3168, 3170, 3187, 3190, 3565, 3667
Zero-point energy: 167.1 kcal/mol
Entropy at 298.15 K (vibrations below 60 cm^-1 counted as 60): 541.1 J/(mol K)
Rotational constants (GHz): 0.814, 0.344, 0.289

**CN(C)N1CCN(Cc2ccccc2)CC1, C13H21N3**

Harmonic vibrations (cm^-1): 28, 45, 48, 94, 113, 173, 214, 229, 246, 276, 280, 285, 323, 347, 368, 410, 412, 442, 471, 485, 510, 532, 609, 627, 637, 710, 755, 778, 828, 839, 862, 874, 917, 930, 958, 989, 1005, 1013, 1019, 1031, 1037, 1044, 1050, 1090, 1094, 1102, 1113, 1147, 1167, 1172, 1181, 1187, 1195, 1222, 1222, 1237, 1254, 1272, 1285, 1303, 1321, 1337, 1341, 1357, 1364, 1382, 1403, 1412, 1431, 1439, 1458, 1486, 1486, 1488, 1492, 1497, 1502, 1504, 1508, 1513, 1520, 1533, 1634, 1654, 2930, 2931, 2936, 2953, 2958, 2966, 2978, 3052, 3072, 3082, 3084, 3086, 3087, 3107, 3130, 3144, 3170, 3179, 3189, 3196, 3207
Zero-point energy: 206.7 kcal/mol
Entropy at 298.15 K (vibrations below 60 cm^-1 counted as 60): 508.3 J/(mol K)
Rotational constants (GHz): 1.328, 0.226, 0.219

**CN(/C=C/CF)Cc1ccc(Cl)cc1, C11H13ClFN**

Harmonic vibrations (cm^-1): 18, 30, 56, 84, 118, 133, 172, 193, 227, 272, 304, 324, 355, 362, 414, 426, 455, 483, 532, 617, 645, 671, 726, 805, 812, 840, 848, 879, 956, 971, 977, 989, 996, 1007, 1034, 1110, 1120, 1126, 1147, 1153, 1200, 1221, 1232, 1250, 1282, 1303, 1326, 1328, 1376, 1384, 1410, 1430, 1442, 1464, 1486, 1494, 1516, 1525, 1532, 1622, 1646, 1706, 3002, 3034, 3055, 3081, 3088, 3107, 3131, 3151, 3174, 3182, 3196, 3212, 3213
Zero-point energy: 137.5 kcal/mol
Entropy at 298.15 K (vibrations below 60 cm^-1 counted as 60): 497.0 J/(mol K)
Rotational constants (GHz): 1.024, 0.258, 0.218